Distorted molecules: computed forces (nN, ±0.014) and positions (pm); atoms in the order of the SMILES, hydrogens last

# OCSCBr

Energy above the relaxed shape: 155 zJ

atom,Fx (nN),Fy (nN),Fz (nN),x (pm),y (pm),z (pm)
O1,4.113,0.082,-1.858,-86.3,-148.1,61.9
C2,-5.397,3.175,3.891,-0.9,-110.5,-60.3
S3,3.201,-5.321,-2.368,125.7,12.2,-18.3
C4,-4.950,8.759,6.870,30.6,133.0,32.3
Br5,0.414,-0.407,-0.173,-80.4,236.3,-99.8
H6,-1.514,0.623,-0.787,-19.1,-186.9,122.8
H7,1.048,-2.153,-1.588,47.0,-196.0,-94.9
H8,2.168,-1.336,0.531,-80.9,-62.0,-124.5
H9,2.219,-0.491,-2.358,-50.6,112.6,112.4
H10,-1.298,-2.931,-2.160,91.2,219.1,85.6

# C#CCC(=C)/C=C/c1ccco1

Energy above the relaxed shape: 1441 zJ

atom,Fx (nN),Fy (nN),Fz (nN),x (pm),y (pm),z (pm)
C1,-41.183,42.986,28.230,-241.1,380.4,173.0
C2,36.395,-37.293,-24.429,-172.5,317.3,135.3
C3,10.828,-5.311,3.800,-112.3,216.8,58.9
C4,-0.124,3.724,-3.451,-132.3,67.8,94.7
C5,-2.088,20.487,3.276,-229.4,28.6,170.1
C6,1.941,-5.429,0.046,-52.4,-32.7,35.1
C7,0.303,-3.022,-1.580,62.1,-14.5,-38.9
C8,-7.710,-0.036,5.677,142.6,-128.9,-97.9
C9,7.290,15.631,-4.196,237.2,-145.7,-183.2
C10,-0.678,-11.337,3.383,262.9,-265.8,-222.6
C11,3.620,4.660,-6.558,184.4,-341.2,-129.3
O12,-5.293,2.719,6.087,105.4,-258.1,-73.2
H13,1.532,-3.833,-3.650,-291.0,462.4,241.6
H14,-4.309,1.102,-1.896,10.7,212.0,101.8
H15,-0.945,0.963,-1.568,-89.5,226.5,-44.1
H16,1.341,-5.983,-4.152,-276.4,136.7,248.6
H17,-3.297,-15.194,5.143,-246.6,-55.5,199.4
H18,2.558,4.831,-2.540,-91.3,-145.4,75.5
H19,-0.611,-0.546,1.086,95.8,81.5,-81.2
H20,-0.836,-1.693,-0.844,296.4,-52.9,-205.4
H21,2.313,-0.657,-2.141,342.3,-307.8,-272.7
H22,-1.048,-6.771,0.277,149.2,-433.2,-120.6